Geometry (calculated, gas phase, Å, at the energy minimum)

10
C4H2BrNO2
C -1.1874 -1.0948 -0.5482
O -1.5041 0.1634 -0.9367
O 2.0395 1.5624 0.9995
N -0.1011 -1.2104 0.1254
C 0.3714 0.1000 0.2053
H 2.1370 -0.4267 1.3553
Br -2.3606 -2.4306 -1.0407
H -0.5219 1.9797 -0.6276
C 1.6151 0.4334 0.9099
C -0.4879 0.9235 -0.4422

Structure: O=Cc1coc(Br)n1

32
C13H16O3
C -2.0496 0.0684 -1.1779
H -0.0948 3.2883 3.3277
C 0.5757 2.6287 3.8744
C 0.7862 1.3705 3.0900
C -2.8592 -2.5137 -1.8215
H 0.1575 2.3854 4.8441
C 1.4632 0.5681 0.9906
C -3.3166 -0.1560 -1.7045
C 1.2032 -0.5378 -1.6059
H -0.9263 -3.1241 -1.1176
H -1.7347 1.0671 -0.9124
C -1.5942 -2.2893 -1.2906
H 3.4606 1.0925 0.4461
C 2.5027 0.9210 -0.0446
H 1.7458 -0.3206 1.5641
H 2.1929 1.8484 -0.5289
H 0.8290 0.2959 -2.2048
C -1.1794 -0.9992 -0.9692
H 1.5251 3.1470 3.9925
H 1.2274 -1.4203 -2.2465
O 0.2049 0.3593 0.4009
O 1.3090 1.6608 1.8689
H 3.0029 -1.1029 -0.5728
H -3.1708 -3.5201 -2.0634
H 3.2694 0.0485 -1.8690
O 0.5508 0.2568 3.4687
H 0.5352 -1.6510 0.1125
C 0.2166 -0.7718 -0.4642
H -3.9883 0.6771 -1.8581
C -3.7238 -1.4452 -2.0307
H -4.7098 -1.6166 -2.4384
C 2.5895 -0.2151 -1.0596

Structure: CC(=O)O[C@@H]1CCC[C@H](c2ccccc2)O1